# Computed geometry (isolated molecules, Å, at the energy minimum)

29
C10H17NO
C -0.835 -0.383 0.127
H -0.527 0.089 -2.030
H 1.830 2.714 0.652
C 0.020 0.117 1.270
H 1.823 3.668 -0.655
C -1.531 -2.347 -1.359
C -1.004 -0.482 2.267
H 3.037 1.526 -1.032
H -1.753 -3.402 -1.227
H 1.811 -1.046 0.854
H -2.468 0.725 1.128
H -0.630 1.485 -0.941
H -2.846 -1.014 1.017
C -2.048 -0.279 1.117
H -1.174 0.060 3.194
H 1.680 -0.410 -1.362
C 1.447 -0.026 0.775
N 1.473 2.792 -0.292
H -0.957 -2.229 -2.279
C 1.249 0.377 -0.740
H 2.159 0.634 1.273
H 1.735 1.915 -2.151
O 0.012 -2.635 0.420
C 1.954 1.676 -1.108
C -0.296 0.451 -1.028
H -2.448 -1.770 -1.463
H -0.181 1.194 1.296
C -0.693 -1.863 -0.195
H -0.839 -1.536 2.470

Structure: CC(=O)[C@@]12CC[C@H]1C[C@H](CN)C2